Reaction enthalpies from bond strengths (computed, isolated molecules, 298.15 K, bond dissociation enthalpies in kJ/mol, ±2 kJ/mol)

C=Cc1cnccc1C(C)(C)C + OO → C=CO + CC(C)(C)c1ccncc1O; broken C-C in C=Cc1cnccc1C(C)(C)C 461.8, O-O in OO 209.5; formed C-O in C=CO 458.8, C-O in CC(C)(C)c1ccncc1O 456.2; ΔH 671.3 - 915.0 = -243.7 kJ/mol